# Proton affinities (computed, isolated molecules, 298.15 K, ±2 kJ/mol)

## C#CC1CC(O)CO1

ion formed,atom,proton affinity (kJ/mol)
C#CC1CC(O)C[OH+]1,O,824.0
C#CC1CC([OH2+])CO1,O,804.2

## CSc1ccc2nc(C)[nH]c2c1

ion formed,atom,proton affinity (kJ/mol)
CSc1ccc2[nH+]c(C)[nH]c2c1,N,974.5
C[SH+]c1ccc2nc(C)[nH]c2c1,S,866.8

## Cc1ccc(C2C=CC(C#N)C=C2)cc1

ion formed,atom,proton affinity (kJ/mol)
Cc1ccc(C2C=CC(C#[NH+])C=C2)cc1,N,817.2